## Electron affinities of radicals (computed, gas phase, 298.15 K, machine-learned potential, ±0.5 kcal/mol)

radical,anion,electron affinity (kcal/mol)
CN(C)c1ccc([N]O)cc1CN,CN(C)c1ccc([N-]O)cc1CN,32.4
CN(C)c1ccc(N[O])cc1CN,CN(C)c1ccc(N[O-])cc1CN,26.1
CN(C)c1ccc(NO)cc1C[NH],CN(C)c1ccc(NO)cc1C[NH-],23.3
[C]#CCOC(=O)C(O)C(N)=O,[C-]#CCOC(=O)C(O)C(N)=O,88.1
C#CCOC(=O)[C](O)C(N)=O,C#CCOC(=O)[C-](O)C(N)=O,49.7
C#CCOC(=O)C([O])C(N)=O,C#CCOC(=O)C([O-])C(N)=O,71.7
C#CCOC(=O)C(O)C([NH])=O,C#CCOC(=O)C(O)C([NH-])=O,82.3
COC[N]C(=O)OCS(C)(=O)=O,COC[N-]C(=O)OCS(C)(=O)=O,84.5
COCNC(=O)O[CH]S(C)(=O)=O,COCNC(=O)O[CH-]S(C)(=O)=O,50.7
[CH2]S(=O)(=O)COC(=O)NCOC,[CH2-]S(=O)(=O)COC(=O)NCOC,57.5